**Acidities of Sc1ccnc(Cc2ccccc2)c1 (computed, isolated molecules, 298.15 K, ±0.03 eV)**

ion formed,atom,deprotonation enthalpy (eV)
[S-]c1ccnc(Cc2ccccc2)c1,S,14.341